Bond dissociation enthalpies, calculated (isolated molecules, 298.15 K, ±0.4 kcal/mol)

CN(C=CCl)CCO

bond: radicals formed, bond dissociation enthalpy (kcal/mol)
C-H: CN(C=[C]Cl)CCO + [H], 109.9
O-H: CN(C=CCl)CC[O] + [H], 105.0
C-H: CN([C]=CCl)CCO + [H], 102.3
C-O: [CH2]CN(C)C=CCl + [OH], 95.3
C-Cl: [CH]=CN(C)CCO + [Cl], 94.7
C-N: C[N]CCO + [CH]=CCl, 94.0
C-H: CN(C=CCl)C[CH]O + [H], 93.5
C-H: CN([CH]CO)C=CCl + [H], 92.3
C-H: [CH2]N(C=CCl)CCO + [H], 91.3
C-C: [CH2]N(C)C=CCl + [CH2]O, 78.5
C-N: C[N]C=CCl + [CH2]CO, 68.0
C-N: [CH3] + OCC[N]C=CCl, 65.7

Clc1ncns1

C-H: Clc1n[c]ns1 + [H], 113.8
C-Cl: [Cl] + [c]1ncns1, 93.9